Conformers (calculated, isolated molecules, atoms numbered as in the SMILES, hydrogens last, ±0.1 kcal/mol)

NC/C(=C\CCO)C1CC1:

conformer: shape, energy above the lowest (kcal/mol)
- 1: H11-N1-C2-C3 63°; N1-C2-C3-C4 96°; C3-C4-C5-C6 -86°; C4-C5-C6-O7 78°; C5-C6-O7-H20 -57°; hydrogen bond O7-H···N1 1.97 Å, 0.00
- 2: H11-N1-C2-C3 -77°; N1-C2-C3-C4 95°; C3-C4-C5-C6 -103°; C4-C5-C6-O7 60°; C5-C6-O7-H20 -60°, 0.97
- 3: H11-N1-C2-C3 -56°; N1-C2-C3-C4 -96°; C3-C4-C5-C6 105°; C4-C5-C6-O7 -59°; C5-C6-O7-H20 59°, 2.02
- 4: H11-N1-C2-C3 -63°; N1-C2-C3-C4 -110°; C3-C4-C5-C6 -102°; C4-C5-C6-O7 63°; C5-C6-O7-H20 -51°, 2.57
- 5: H11-N1-C2-C3 178°; N1-C2-C3-C4 91°; C3-C4-C5-C6 106°; C4-C5-C6-O7 -63°; C5-C6-O7-H20 52°, 2.94

NC/C(=C/Oc1ccccc1)C1CC1:

- 1: H15-N1-C2-C3 -63°; N1-C2-C3-C4 -116°; C3-C4-O5-C6 147°; C4-O5-C6-C7 158°; C2-C3-C12-C13 64°, 0.00
- 2: H15-N1-C2-C3 176°; N1-C2-C3-C4 121°; C3-C4-O5-C6 146°; C4-O5-C6-C7 -22°; C2-C3-C12-C13 -138°, 0.19
- 3: H15-N1-C2-C3 -65°; N1-C2-C3-C4 118°; C3-C4-O5-C6 -144°; C4-O5-C6-C7 -159°; C2-C3-C12-C13 -143°, 0.25
- 4: H15-N1-C2-C3 -67°; N1-C2-C3-C4 113°; C3-C4-O5-C6 -146°; C4-O5-C6-C7 -158°; C2-C3-C12-C13 -71°, 0.36
- 5: H15-N1-C2-C3 55°; N1-C2-C3-C4 -117°; C3-C4-O5-C6 -56°; C4-O5-C6-C7 159°; C2-C3-C12-C13 134°, 1.12

NC/C(=C/c1ccc(Cl)cc1)C1CC1:

- 1: H15-N1-C2-C3 -63°; N1-C2-C3-C4 -120°; C3-C4-C5-C6 147°; C2-C3-C12-C13 132°, 0.00
- 2: H15-N1-C2-C3 62°; N1-C2-C3-C4 -3°; C3-C4-C5-C6 145°; C2-C3-C12-C13 137°, 0.18
- 3: H15-N1-C2-C3 -173°; N1-C2-C3-C4 -116°; C3-C4-C5-C6 144°; C2-C3-C12-C13 138°, 0.22
- 4: H15-N1-C2-C3 61°; N1-C2-C3-C4 115°; C3-C4-C5-C6 -40°; C2-C3-C12-C13 146°, 1.14

NC/C=C(/Br)C1CC1:

- 1: H9-N1-C2-C3 53°; N1-C2-C3-C4 -118°; C3-C4-C6-C7 121°, 0.00
- 2: H9-N1-C2-C3 60°; N1-C2-C3-C4 120°; C3-C4-C6-C7 47°, 0.09
- 3: H9-N1-C2-C3 168°; N1-C2-C3-C4 100°; C3-C4-C6-C7 -111°, 0.14
- 4: H9-N1-C2-C3 -56°; N1-C2-C3-C4 -71°; C3-C4-C6-C7 -54°, 1.41
- 5: H9-N1-C2-C3 61°; N1-C2-C3-C4 129°; C3-C4-C6-C7 118°, 1.42

NC/C=C(\Br)C1CC1:

- 1: H9-N1-C2-C3 -69°; N1-C2-C3-C4 128°; C3-C4-C6-C7 28°, 0.00
- 2: H9-N1-C2-C3 -176°; N1-C2-C3-C4 -116°; C3-C4-C6-C7 27°, 0.10
- 3: H9-N1-C2-C3 58°; N1-C2-C3-C4 -102°; C3-C4-C6-C7 26°, 0.13
- 4: H9-N1-C2-C3 57°; N1-C2-C3-C4 83°; C3-C4-C6-C7 25°, 0.19
- 5: H9-N1-C2-C3 177°; N1-C2-C3-C4 100°; C3-C4-C6-C7 -98°, 0.24

NC/C=C(\C1CC1)C(F)(F)F:

- 1: H12-N1-C2-C3 61°; N1-C2-C3-C4 119°; C3-C4-C5-C6 -123°; C3-C4-C8-F9 -10°, 0.00
- 2: H12-N1-C2-C3 61°; N1-C2-C3-C4 127°; C3-C4-C5-C6 47°; C3-C4-C8-F9 -111°, 0.01
- 3: H12-N1-C2-C3 173°; N1-C2-C3-C4 127°; C3-C4-C5-C6 -54°; C3-C4-C8-F9 109°, 0.06
- 4: H12-N1-C2-C3 -68°; N1-C2-C3-C4 142°; C3-C4-C5-C6 46°; C3-C4-C8-F9 129°, 0.14
- 5: H12-N1-C2-C3 -177°; N1-C2-C3-C4 142°; C3-C4-C5-C6 45°; C3-C4-C8-F9 128°, 0.99